# Interaction energies, calculated (isolated molecules, molecules kept rigid in the shapes that they have in contact, zero with the same shapes far apart, ±0.1 kcal/mol)

## C=NCB(O)O and furan, c1ccoc1, N···C

{"distance_angstrom": 2.98, "interaction_energy_kcal_per_mol": -1.8}
{"distance_angstrom": 3.18, "interaction_energy_kcal_per_mol": -3.2}
{"distance_angstrom": 3.38, "interaction_energy_kcal_per_mol": -3.6}
{"distance_angstrom": 3.58, "interaction_energy_kcal_per_mol": -3.4}
{"distance_angstrom": 3.78, "interaction_energy_kcal_per_mol": -3.0}
{"distance_angstrom": 4.08, "interaction_energy_kcal_per_mol": -2.2}
{"distance_angstrom": 4.38, "interaction_energy_kcal_per_mol": -1.6}
{"distance_angstrom": 4.88, "interaction_energy_kcal_per_mol": -0.8}
{"distance_angstrom": 5.38, "interaction_energy_kcal_per_mol": -0.4}
{"distance_angstrom": 6.38, "interaction_energy_kcal_per_mol": -0.1}
{"distance_angstrom": 7.38, "interaction_energy_kcal_per_mol": 0.0}
{"distance_angstrom": 9.38, "interaction_energy_kcal_per_mol": 0.0}

## CP(C)/C=N/O and ethylene oxide, C1CO1, H···O

{"distance_angstrom": 1.45, "interaction_energy_kcal_per_mol": -0.9}
{"distance_angstrom": 1.65, "interaction_energy_kcal_per_mol": -5.8}
{"distance_angstrom": 1.85, "interaction_energy_kcal_per_mol": -6.8}
{"distance_angstrom": 2.05, "interaction_energy_kcal_per_mol": -6.3}
{"distance_angstrom": 2.25, "interaction_energy_kcal_per_mol": -5.3}
{"distance_angstrom": 2.55, "interaction_energy_kcal_per_mol": -3.9}
{"distance_angstrom": 2.85, "interaction_energy_kcal_per_mol": -2.7}
{"distance_angstrom": 3.35, "interaction_energy_kcal_per_mol": -1.5}
{"distance_angstrom": 3.85, "interaction_energy_kcal_per_mol": -0.9}
{"distance_angstrom": 4.85, "interaction_energy_kcal_per_mol": -0.4}
{"distance_angstrom": 5.85, "interaction_energy_kcal_per_mol": -0.2}
{"distance_angstrom": 7.85, "interaction_energy_kcal_per_mol": -0.1}

## ethane, CC and urea, NC(N)=O, C···N

{"distance_angstrom": 3.16, "interaction_energy_kcal_per_mol": -0.7}
{"distance_angstrom": 3.36, "interaction_energy_kcal_per_mol": -1.8}
{"distance_angstrom": 3.56, "interaction_energy_kcal_per_mol": -2.1}
{"distance_angstrom": 3.76, "interaction_energy_kcal_per_mol": -1.9}
{"distance_angstrom": 3.96, "interaction_energy_kcal_per_mol": -1.7}
{"distance_angstrom": 4.26, "interaction_energy_kcal_per_mol": -1.2}
{"distance_angstrom": 4.56, "interaction_energy_kcal_per_mol": -0.9}
{"distance_angstrom": 5.06, "interaction_energy_kcal_per_mol": -0.5}
{"distance_angstrom": 5.56, "interaction_energy_kcal_per_mol": -0.3}
{"distance_angstrom": 6.56, "interaction_energy_kcal_per_mol": -0.1}
{"distance_angstrom": 7.56, "interaction_energy_kcal_per_mol": -0.1}
{"distance_angstrom": 9.56, "interaction_energy_kcal_per_mol": 0.0}

## O/C=C/C=N/S and hydrogen fluoride, F, N···H

{"distance_angstrom": 1.26, "interaction_energy_kcal_per_mol": -1.2}
{"distance_angstrom": 1.46, "interaction_energy_kcal_per_mol": -10.5}
{"distance_angstrom": 1.66, "interaction_energy_kcal_per_mol": -12.4}
{"distance_angstrom": 1.86, "interaction_energy_kcal_per_mol": -11.5}
{"distance_angstrom": 2.06, "interaction_energy_kcal_per_mol": -9.6}
{"distance_angstrom": 2.36, "interaction_energy_kcal_per_mol": -6.7}
{"distance_angstrom": 2.66, "interaction_energy_kcal_per_mol": -4.5}
{"distance_angstrom": 3.16, "interaction_energy_kcal_per_mol": -2.2}
{"distance_angstrom": 3.66, "interaction_energy_kcal_per_mol": -1.0}
{"distance_angstrom": 4.66, "interaction_energy_kcal_per_mol": -0.3}
{"distance_angstrom": 5.66, "interaction_energy_kcal_per_mol": -0.1}
{"distance_angstrom": 7.66, "interaction_energy_kcal_per_mol": -0.1}

## C=C[C@@H]1C[C@@H]1Br and benzene, c1ccccc1, C···C

{"distance_angstrom": 3.27, "interaction_energy_kcal_per_mol": -2.2}
{"distance_angstrom": 3.47, "interaction_energy_kcal_per_mol": -3.9}
{"distance_angstrom": 3.67, "interaction_energy_kcal_per_mol": -4.3}
{"distance_angstrom": 3.87, "interaction_energy_kcal_per_mol": -4.1}
{"distance_angstrom": 4.07, "interaction_energy_kcal_per_mol": -3.6}
{"distance_angstrom": 4.37, "interaction_energy_kcal_per_mol": -2.8}
{"distance_angstrom": 4.67, "interaction_energy_kcal_per_mol": -2.1}
{"distance_angstrom": 5.17, "interaction_energy_kcal_per_mol": -1.3}
{"distance_angstrom": 5.67, "interaction_energy_kcal_per_mol": -0.9}
{"distance_angstrom": 6.67, "interaction_energy_kcal_per_mol": -0.4}
{"distance_angstrom": 7.67, "interaction_energy_kcal_per_mol": -0.2}
{"distance_angstrom": 9.67, "interaction_energy_kcal_per_mol": -0.1}

## NC(N)=S and dimethyl ether, COC, H···O

{"distance_angstrom": 1.68, "interaction_energy_kcal_per_mol": -6.0}
{"distance_angstrom": 1.88, "interaction_energy_kcal_per_mol": -8.9}
{"distance_angstrom": 2.08, "interaction_energy_kcal_per_mol": -9.6}
{"distance_angstrom": 2.28, "interaction_energy_kcal_per_mol": -9.2}
{"distance_angstrom": 2.48, "interaction_energy_kcal_per_mol": -8.4}
{"distance_angstrom": 2.78, "interaction_energy_kcal_per_mol": -6.9}
{"distance_angstrom": 3.08, "interaction_energy_kcal_per_mol": -5.5}
{"distance_angstrom": 3.58, "interaction_energy_kcal_per_mol": -3.7}
{"distance_angstrom": 4.08, "interaction_energy_kcal_per_mol": -2.5}
{"distance_angstrom": 5.08, "interaction_energy_kcal_per_mol": -1.2}
{"distance_angstrom": 6.08, "interaction_energy_kcal_per_mol": -0.7}
{"distance_angstrom": 8.08, "interaction_energy_kcal_per_mol": -0.3}